Geometry, calculated (isolated molecules, Å, at the energy minimum):

**CO[C@H]1C[C@H](/C=C/Br)[C@@H](OC)C1, C9H15BrO2**

Rotational constants (GHz): 1.156, 0.254, 0.220

27
CO[C@H]1C[C@H](/C=C/Br)[C@@H](OC)C1
H 0.953 0.926 -1.361
C -0.813 -0.404 0.690
H 0.548 -1.805 -0.214
H -3.556 -0.732 0.761
H 2.175 -0.171 -0.717
H 0.409 -2.575 -2.380
H -0.625 -1.688 -3.522
C 1.187 0.251 -0.538
Br -4.002 -2.936 1.890
C 0.052 -1.585 -2.679
H -1.458 0.394 0.317
O 0.507 2.289 0.654
C 1.118 1.017 0.801
C 0.194 0.183 1.679
H -0.262 0.782 2.463
H 0.820 4.174 0.008
H 0.761 -0.627 2.146
H -1.112 -2.355 1.689
H 2.274 3.363 0.631
C -1.638 -1.518 1.241
H 2.107 1.153 1.251
C 0.094 -0.834 -0.462
O -0.671 -0.973 -1.635
C -2.965 -1.523 1.196
H 0.911 -0.980 -2.985
H 1.634 2.940 -0.971
C 1.359 3.232 0.046

**CO[C@H]1C[C@@H](/C=C/Br)[C@@H](OC)C1, C9H15BrO2**

Rotational constants (GHz): 1.226, 0.247, 0.222

27
CO[C@H]1C[C@@H](/C=C/Br)[C@@H](OC)C1
C -0.234 0.637 1.048
C -2.349 -1.655 -0.871
H -2.987 -1.365 -1.701
H -1.846 1.915 0.245
C -1.427 2.456 2.225
H 2.962 -0.356 -3.120
H 3.684 -0.066 -1.521
C -1.250 1.728 1.129
H -1.705 -2.477 -1.193
H 2.450 1.044 -2.158
H -2.972 -2.000 -0.040
O -1.607 -0.516 -0.503
O 1.758 -0.827 -1.571
C 2.764 -0.002 -2.112
C 0.847 0.866 -0.017
C -0.798 -0.727 0.640
Br -2.696 3.847 2.329
H 0.368 1.160 -0.952
C 0.464 -1.531 0.323
H 2.429 -0.587 0.345
H 1.556 1.641 0.271
H 0.243 0.512 2.025
H -1.402 -1.181 1.433
H 0.294 -2.316 -0.411
C 1.489 -0.519 -0.217
H -0.869 2.322 3.140
H 0.834 -2.001 1.235

**CO[C@H]1C[C@H](/C=N/O)[C@@H](C(F)F)[C@H]1Cn1cnnn1, C10H15F2N5O2**

Rotational constants (GHz): 0.679, 0.224, 0.202

34
CO[C@H]1C[C@H](/C=N/O)[C@@H](C(F)F)[C@H]1Cn1cnnn1
C 0.093 3.218 0.539
H 1.712 1.565 2.471
H -0.831 1.461 1.247
H 1.938 1.405 0.068
H -1.124 -3.694 0.247
H -2.801 -1.687 -1.243
H 0.443 -1.890 1.168
C 0.780 -0.383 -0.361
O -1.536 -0.770 0.117
H -3.306 -0.062 -0.726
H -3.427 -1.424 0.402
C -0.153 1.750 0.439
H 2.066 -1.920 0.467
C -0.665 -0.189 -0.839
C -0.466 -3.627 -0.599
F 0.558 -0.046 2.641
F 2.648 -0.127 2.001
N -0.536 -4.326 -1.710
H 2.177 5.274 0.987
N 1.262 3.666 0.766
N 0.493 -3.882 -2.478
C -2.834 -0.992 -0.400
C 1.516 0.632 1.945
H -0.742 3.907 0.421
H 1.409 -0.330 -1.250
C 1.104 0.864 0.515
H -1.858 1.646 -0.950
H -0.829 -0.658 -1.814
C 1.014 -1.759 0.255
O 1.257 5.065 0.815
C -0.820 1.326 -0.874
N 1.161 -2.960 -1.866
N 0.571 -2.787 -0.672
H -0.273 1.733 -1.727